Geometry and vibrations (computed, isolated molecules, Å, at the energy minimum)

CC(=O)c1nc2c(c(C(N)=O)c1C(=O)O)[C@@H](Cl)CC2, C12H11ClN2O4

Frequencies (harmonic, cm-1): 29, 47, 55, 70, 81, 124, 136, 143, 151, 168, 191, 204, 225, 285, 288, 306, 352, 368, 390, 406, 419, 459, 505, 536, 582, 594, 613, 627, 636, 649, 657, 670, 733, 744, 766, 788, 824, 853, 868, 926, 941, 983, 1016, 1029, 1045, 1061, 1126, 1162, 1168, 1186, 1207, 1234, 1258, 1272, 1288, 1312, 1344, 1350, 1384, 1393, 1417, 1437, 1465, 1473, 1475, 1480, 1493, 1594, 1625, 1645, 1750, 1759, 1793, 3055, 3060, 3060, 3123, 3132, 3140, 3173, 3177, 3566, 3711, 3758
Zero-point energy: 139.5 kcal/mol
Entropy at 298.15 K (vibrations below 60 cm^-1 counted as 60): 566.0 J/(mol K)
Rotational constants (GHz): 0.507, 0.300, 0.211

30
C12H11ClN2O4
C 3.24 -1.59 1.67
C 1.77 -1.42 1.91
O 1.21 -1.83 2.90
C 0.97 -0.68 0.87
N 1.67 -0.20 -0.17
C 0.98 0.45 -1.10
C -0.40 0.64 -1.05
C -1.13 0.17 0.03
C -2.62 0.39 0.04
N -3.17 0.81 1.20
O -3.26 0.23 -0.99
C -0.41 -0.52 1.02
C -1.12 -1.08 2.22
O -1.43 -0.41 3.18
O -1.46 -2.36 2.05
C -0.85 1.43 -2.24
Cl -1.05 3.16 -1.73
C 0.33 1.29 -3.21
C 1.56 1.08 -2.33
H 3.72 -0.62 1.59
H 3.66 -2.17 2.48
H 3.40 -2.09 0.71
H -2.64 0.87 2.05
H -4.16 0.95 1.21
H -1.89 -2.64 2.87
H -1.81 1.14 -2.64
H 0.41 2.14 -3.89
H 0.15 0.39 -3.81
H 2.03 2.02 -2.06
H 2.32 0.45 -2.79

CC(=O)c1nc2nncnc2cc1/C=N/O, C9H7N5O2

Frequencies (harmonic, cm-1): 36, 59, 74, 98, 128, 146, 189, 198, 222, 321, 327, 344, 374, 392, 437, 443, 494, 526, 553, 591, 612, 626, 652, 687, 756, 793, 840, 867, 929, 954, 964, 976, 980, 1009, 1032, 1046, 1092, 1151, 1182, 1254, 1269, 1300, 1341, 1381, 1398, 1414, 1440, 1466, 1468, 1474, 1493, 1551, 1586, 1634, 1670, 1758, 3059, 3133, 3175, 3195, 3213, 3216, 3837
Zero-point energy: 101.2 kcal/mol
Entropy at 298.15 K (vibrations below 60 cm^-1 counted as 60): 487.2 J/(mol K)
Rotational constants (GHz): 0.811, 0.391, 0.266

23
C9H7N5O2
C -1.12 -2.48 2.07
C -1.35 -1.08 1.58
O -2.28 -0.40 1.96
C -0.35 -0.52 0.60
N 0.82 -1.12 0.62
C 1.80 -0.62 -0.17
N 3.00 -1.27 -0.11
N 3.97 -0.82 -0.85
C 3.74 0.27 -1.64
N 2.63 0.95 -1.77
C 1.61 0.49 -1.00
C 0.34 1.10 -1.04
C -0.66 0.61 -0.23
C -2.00 1.21 -0.28
N -2.09 2.42 -0.68
O -3.43 2.82 -0.72
H -0.16 -2.54 2.58
H -1.93 -2.76 2.74
H -1.06 -3.17 1.23
H 4.60 0.58 -2.23
H 0.17 1.93 -1.70
H -2.88 0.65 0.01
H -3.37 3.74 -0.99

CC(=O)c1nc2nncnc2cc1/C=N\O, C9H7N5O2

Frequencies (harmonic, cm-1): 19, 58, 68, 94, 144, 155, 187, 213, 236, 302, 332, 384, 393, 426, 431, 487, 498, 510, 577, 611, 620, 645, 678, 697, 744, 809, 841, 869, 881, 930, 952, 965, 975, 984, 1027, 1045, 1086, 1150, 1172, 1256, 1276, 1339, 1344, 1376, 1385, 1402, 1434, 1441, 1465, 1474, 1492, 1551, 1587, 1644, 1688, 1758, 3061, 3135, 3174, 3212, 3219, 3227, 3841
Zero-point energy: 101.5 kcal/mol
Entropy at 298.15 K (vibrations below 60 cm^-1 counted as 60): 483.1 J/(mol K)
Rotational constants (GHz): 0.798, 0.439, 0.291

23
C9H7N5O2
C 0.33 3.33 0.89
C -0.33 2.40 -0.09
O -1.01 2.79 -1.01
C -0.11 0.92 0.12
N 0.81 0.62 1.00
C 1.10 -0.69 1.20
N 2.07 -0.95 2.13
N 2.37 -2.19 2.35
C 1.71 -3.17 1.66
N 0.78 -3.02 0.75
C 0.45 -1.72 0.51
C -0.54 -1.39 -0.43
C -0.84 -0.06 -0.64
C -1.92 0.31 -1.57
N -2.13 -0.16 -2.74
O -1.15 -1.06 -3.15
H 0.04 4.34 0.64
H 1.41 3.21 0.83
H 0.05 3.08 1.91
H 2.03 -4.18 1.90
H -1.05 -2.18 -0.96
H -2.66 1.04 -1.26
H -1.41 -1.26 -4.05

CC(=O)c1nc[nH]n1, C4H5N3O

Frequencies (harmonic, cm-1): 53, 127, 196, 201, 379, 498, 557, 594, 644, 689, 754, 870, 958, 995, 999, 1046, 1112, 1156, 1201, 1300, 1352, 1396, 1465, 1476, 1477, 1483, 1540, 1774, 3055, 3127, 3173, 3272, 3668
Zero-point energy: 60.9 kcal/mol
Entropy at 298.15 K (vibrations below 60 cm^-1 counted as 60): 351.7 J/(mol K)
Rotational constants (GHz): 5.057, 1.664, 1.261

13
C4H5N3O
C -1.30 0.27 -1.79
C -0.13 0.91 -1.10
O 0.42 1.91 -1.50
C 0.34 0.24 0.15
N -0.24 -0.90 0.63
C 0.47 -1.15 1.72
N 1.41 -0.20 1.87
N 1.35 0.70 0.87
H -1.05 -0.75 -2.07
H -2.15 0.21 -1.11
H -1.55 0.85 -2.67
H 0.33 -1.97 2.40
H 2.10 -0.10 2.59